## Computed reaction enthalpies from bond strengths (isolated molecules, 298.15 K, bond dissociation enthalpies in kJ/mol, machine-learned potential, ±2 kJ/mol)

CC(N)(C#N)C=O + hydrogen fluoride (F) -> NF + CC(C#N)C=O: ΔH 222 kJ/mol
  broken: N-C in CC(N)(C#N)C=O 294, F-H in hydrogen fluoride (F) 570
  formed: N-F in NF 292, C-H in CC(C#N)C=O 350

CSC(O)CCc1ccccc1 + hydrogen ([H][H]) -> water (O) + CSCCCc1ccccc1: ΔH -71 kJ/mol
  broken: O-C in CSC(O)CCc1ccccc1 379, H-H in hydrogen ([H][H]) 435
  formed: O-H in water (O) 496, C-H in CSCCCc1ccccc1 389

[C-]#[N+]CCC + chloromethane (CCl) -> methane (C) + [C-]#[N+]CC(C)Cl: ΔH -23 kJ/mol
  broken: H-C in [C-]#[N+]CCC 420, C-Cl in chloromethane (CCl) 350
  formed: H-C in methane (C) 438, C-Cl in [C-]#[N+]CC(C)Cl 355

CC(C)CCCOO + water (O) -> OCCOO + isobutane (CC(C)C): ΔH 43 kJ/mol
  broken: C-C in CC(C)CCCOO 374, O-H in water (O) 496
  formed: C-O in OCCOO 401, C-H in isobutane (CC(C)C) 426